Enthalpies of isomers of C8H15N (calculated, gas phase, 298.15 K, machine-learned potential, ±0.19 kcal/mol):

| isomer | enthalpy above the lowest of these (kcal/mol) |
| --- | --- |
| C=C(/C=C\CN)C(C)C | 2.9 |
| C=C(/C=C/CN)C(C)C | 0.0 |